# Computed geometry (gas phase, Å, at the energy minimum)

41
C11H21N3O5S
H -5.7082 0.0806 0.0424
C 1.4745 0.4269 -0.0513
O -3.3440 -1.4770 0.1451
O 3.1330 1.6544 1.1217
H 0.2210 1.9134 2.3319
H 3.9397 2.1647 1.0310
H 2.2138 2.3534 -0.6199
O -0.9447 2.8400 0.9293
N 1.5227 -0.7990 -0.4344
N 0.3112 0.9022 0.5010
H -0.7181 -0.7887 -0.0580
C 0.2268 2.1308 1.2571
C 2.7363 -1.2803 -1.0622
H -2.1082 1.0328 -0.5997
H -2.1046 1.8605 2.3407
H -4.9108 1.6598 0.2470
C -2.0893 2.0811 1.2699
C -4.7991 0.6501 -0.1376
H -1.4685 -1.4888 2.1628
H 1.8487 -3.2123 -0.7027
C 2.2599 -2.8184 -2.8324
C 2.6186 -2.7795 -1.3343
H -0.8293 -0.0263 2.9032
C -0.7059 -0.7188 2.0722
H 3.3558 1.0390 -0.8585
H -4.5534 0.6465 -1.1954
O -3.8701 -0.1174 2.1592
H 1.0657 2.7749 1.0370
H 0.2731 -1.1885 2.1472
H 3.6295 -1.0256 -0.4901
H 3.0807 -3.2195 -3.4219
H -2.9528 2.6985 1.0327
H 1.3593 -3.3900 -3.0475
N 2.0447 -1.4235 -3.2336
C 2.6027 1.4298 -0.1821
H 1.1157 -1.1566 -2.9090
O 2.9256 -0.7011 -2.3600
C -0.7978 -0.0306 0.7147
S -3.5380 -0.1983 0.7649
H 3.5623 -3.2854 -1.1447
C -2.0785 0.7862 0.4641
SMILES: C[C@H]1[C@@H](S(C)(=O)=O)COCN1/C(CO)=N/[C@H]1CCNO1

41
C11H21N3O5S
H 0.2345 -0.4040 2.6582
C 1.7402 -0.3195 0.4472
H 1.5902 -2.4388 -1.1544
O -0.5766 1.2492 1.7968
C 0.6547 -1.8831 -1.0613
H -0.1976 -2.5423 -1.1554
N 0.6266 -1.2639 0.2484
O 4.1837 1.4151 -0.8583
C -0.6292 -0.1456 2.0504
H 3.1493 2.0106 1.6215
S 2.8727 1.9861 -0.7260
H 3.3804 -1.5502 -0.3178
H -1.5188 -0.4018 2.6242
C -2.9661 -0.9571 0.6795
H -3.1251 -1.3379 1.6890
O 2.4281 2.9614 -1.6792
N -3.3770 0.9277 -0.5563
H -2.5244 0.7052 -1.0717
H -4.3741 -0.0906 -2.0818
H -5.3734 0.3587 -0.6904
H 1.6762 2.8910 1.0962
H 2.5941 -0.5563 -2.2256
C -0.6236 -0.9386 0.7558
H 2.9602 -1.8069 1.3777
H -4.9466 -1.7323 0.2462
O -3.0924 0.4769 0.7813
H 3.8567 -0.3624 0.8682
C -4.4029 -0.0232 -0.9967
H -3.7182 -2.1168 -0.9714
C 2.7245 2.6897 0.8875
H 3.2951 3.6151 0.8546
C 3.0646 -1.0554 0.5971
H 1.5018 0.6802 -2.8763
C -4.0794 -1.3535 -0.2891
H 0.7051 1.2235 -0.6138
H 1.5536 0.2265 1.3658
C 1.6479 -0.0298 -2.0672
N -1.6776 -1.3234 0.1322
C 1.6513 0.6869 -0.7172
H -1.4479 1.4645 1.4364
O 0.5592 -0.9351 -2.1042
SMILES: C[C@H]1[C@@H](S(C)(=O)=O)COCN1/C(CO)=N/[C@@H]1CCNO1